# Computed heats of reaction (isolated molecules, 298.15 K, machine-learned potential, ±0.7 kcal/mol)

reaction	type	heat of reaction (kcal/mol)
C=CCOC(=O)CP(=O)(O)O + C=CC=C → O=C(CP(=O)(O)O)OCC1CC=CCC1	Diels-Alder reaction with 1,3-butadiene	-41.3
C=CCOC(=O)CP(=O)(O)O + C → C=CCOC=O + CCP(=O)(O)O	exchange of groups with methane	10.1
C=CCOC(=O)CP(=O)(O)O + ClCl → C=CCOC(=O)C(Cl)P(=O)(O)O + Cl	chlorination of a saturated carbon	-20.5
C=CCOC(=O)CP(=O)(O)O + BrBr → O=C(CP(=O)(O)O)OCC(Br)CBr	addition of bromine to the C=C bond	-28.7
C=CCOC(=O)CP(=O)(O)O + Br → CC(Br)COC(=O)CP(=O)(O)O	addition of hydrogen bromide to the C=C bond	-19.8
C=CCOC(=O)CP(=O)(O)O + Br → O=C(CP(=O)(O)O)OCCCBr	addition of hydrogen bromide to the C=C bond	-17.4
C=CCOC(=O)CP(=O)(O)O + [H][H] → CCCOC(=O)CP(=O)(O)O	hydrogenation of the C=C bond	-31.8
C=CCOC(=O)CP(=O)(O)O + O → O=C(CP(=O)(O)O)OCCCO	addition of water to the C=C bond	-15.7